Proton affinities, computed (isolated molecules, 298.15 K, ±0.02 eV)

**NC(=O)c1cccc(C=O)n1**

ion formed,atom,proton affinity (eV)
NC(=O)c1cccc(C=O)[nH+]1,N,9.290
NC(=[OH+])c1cccc(C=O)n1,O,9.044
NC(=O)c1cccc(C=[OH+])n1,O,8.439

**NC(=O)c1cccc(Cc2ccccc2)n1**

ion formed,atom,proton affinity (eV)
NC(=O)c1cccc(Cc2ccccc2)[nH+]1,N,9.907
NC(=[OH+])c1cccc(Cc2ccccc2)n1,O,9.466

**NC(=O)c1cccc(F)n1**

ion formed,atom,proton affinity (eV)
NC(=O)c1cccc(F)[nH+]1,N,9.104
NC(=[OH+])c1cccc(F)n1,O,9.091

**NC(=O)c1cccc(S)n1**

ion formed,atom,proton affinity (eV)
NC(=O)c1cccc(S)[nH+]1,N,9.489
NC(=[OH+])c1cccc(S)n1,O,9.263
NC(=O)c1cccc([SH2+])n1,S,7.892